## Reaction thermochemistry (computed, gas phase, 298.15 K, machine-learned potential, ±0.8 kcal/mol)

reaction: heat of reaction (kcal/mol)
- C=Cc1nc(C2CC2)cs1 + hydrogen bromide, Br ⇌ CC(Br)c1nc(C2CC2)cs1: -15.3
- C=Cc1nc(C2CC2)cs1 + hydrogen chloride, Cl ⇌ CC(Cl)c1nc(C2CC2)cs1: -12.9
- C=Cc1nc(C2CC2)cs1 + nitric acid, O[N+](=O)[O-] ⇌ C=Cc1nc(C2CC2)c([N+](=O)[O-])s1 + water, O: -27.2
- C=Cc1nc(C2CC2)cs1 + hydrogen bromide, Br ⇌ BrCCc1nc(C2CC2)cs1: -15.0
- C=Cc1nc(C2CC2)cs1 + methane, C ⇌ ethylene, C=C + Cc1nc(C2CC2)cs1: 6.8
- C=Cc1nc(C2CC2)cs1 + hydrogen, [H][H] ⇌ C=Cc1nc(CCC)cs1: -37.1
- C=Cc1nc(C2CC2)cs1 + chlorine, ClCl ⇌ C=Cc1nc(C2(Cl)CC2)cs1 + hydrogen chloride, Cl: -30.7
- C=Cc1nc(C2CC2)cs1 + hydrogen, [H][H] ⇌ CCc1nc(C2CC2)cs1: -30.2
- COc1csnn1 + nitric acid, O[N+](=O)[O-] ⇌ COc1nnsc1[N+](=O)[O-] + water, O: -19.2
- COc1csnn1 + chlorine, ClCl ⇌ COc1nnsc1Cl + hydrogen chloride, Cl: -22.6
- COc1csnn1 + chlorine, ClCl ⇌ ClCOc1csnn1 + hydrogen chloride, Cl: -29.0
- CS(=O)(=O)COC(=O)C(O)C1CC1 + methane, C ⇌ CC(=O)OCS(C)(=O)=O + hydroxymethylcyclopropane, OCC1CC1: 5.6
- CS(=O)(=O)COC(=O)C(O)C1CC1 ⇌ CS(=O)(=O)COC(=O)C(=O)C1CC1 + hydrogen, [H][H]: 19.6
- CS(=O)(=O)COC(=O)C(O)C1CC1 + water, O ⇌ CS(=O)(=O)CO + O=C(O)C(O)C1CC1: 0.0
- CS(=O)(=O)COC(=O)C(O)C1CC1 + hydrogen, [H][H] ⇌ CCCC(O)C(=O)OCS(C)(=O)=O: -35.1
- CS(=O)(=O)COC(=O)C(O)C1CC1 + chlorine, ClCl ⇌ CS(=O)(=O)COC(=O)C(O)(Cl)C1CC1 + hydrogen chloride, Cl: -30.9
- CS(=O)(=O)COC(=O)C(O)C1CC1 ⇌ CS(=O)(=O)COC(=O)C=C1CC1 + water, O: 18.5
- CS(=O)(=O)COC(=O)C(O)C1CC1 + hydrogen, [H][H] ⇌ CC(C)C(O)C(=O)OCS(C)(=O)=O: -37.6
- CS(=O)(=O)COC(=O)C(O)C1CC1 + methane, C ⇌ CC(O)C1CC1 + CS(=O)(=O)COC=O: 9.5
- O=C(O)CS(=O)(=O)NC[N+](=O)[O-] + methylamine, CN ⇌ CNC(=O)CS(=O)(=O)NC[N+](=O)[O-] + water, O: -10.8
- O=C(O)CS(=O)(=O)NC[N+](=O)[O-] ⇌ CS(=O)(=O)NC[N+](=O)[O-] + carbon dioxide, O=C=O: -10.7
- O=C(O)CS(=O)(=O)NC[N+](=O)[O-] + methane, C ⇌ CCS(=O)(=O)NC[N+](=O)[O-] + formic acid, O=CO: 4.3
- O=C(O)CS(=O)(=O)NC[N+](=O)[O-] + chlorine, ClCl ⇌ O=C(O)CS(=O)(=O)NC(Cl)[N+](=O)[O-] + hydrogen chloride, Cl: -23.4
- O=C(O)CS(=O)(=O)NC[N+](=O)[O-] + methane, C ⇌ acetic acid, CC(=O)O + CS(=O)(=O)NC[N+](=O)[O-]: -1.6
- O=C(O)CS(=O)(=O)NC[N+](=O)[O-] + chlorine, ClCl ⇌ O=C(O)C(Cl)S(=O)(=O)NC[N+](=O)[O-] + hydrogen chloride, Cl: -20.2
- O=C(O)CS(=O)(=O)NC[N+](=O)[O-] + methanol, CO ⇌ COC(=O)CS(=O)(=O)NC[N+](=O)[O-] + water, O: -5.9
- O=C(O)CS(=O)(=O)NC[N+](=O)[O-] + 3 hydrogen, [H][H] ⇌ NCNS(=O)(=O)CC(=O)O + 2 water, O: -106.4
- O=CC1CC(C(F)F)CC(CO)N(C(F)F)C1 + methanol, CO ⇌ COC(O)C1CC(C(F)F)CC(CO)N(C(F)F)C1: -10.5
- O=CC1CC(C(F)F)CC(CO)N(C(F)F)C1 + chlorine, ClCl ⇌ O=CC1CN(C(F)F)C(CO)CC(Cl)(C(F)F)C1 + hydrogen chloride, Cl: -26.8
- O=CC1CC(C(F)F)CC(CO)N(C(F)F)C1 + hydrogen peroxide, OO ⇌ O=C(O)C1CC(C(F)F)CC(CO)N(C(F)F)C1 + water, O: -84.3
- O=CC1CC(C(F)F)CC(CO)N(C(F)F)C1 + chlorine, ClCl ⇌ O=CC1CC(C(F)(F)Cl)CC(CO)N(C(F)F)C1 + hydrogen chloride, Cl: -30.0
- O=CC1CC(C(F)F)CC(CO)N(C(F)F)C1 ⇌ C=C1CC(C(F)F)CC(C=O)CN1C(F)F + water, O: 5.4
- O=CC1CC(C(F)F)CC(CO)N(C(F)F)C1 + hydrogen, [H][H] ⇌ OCC1CC(C(F)F)CC(CO)N(C(F)F)C1: -13.3
- O=CC1CC(C(F)F)CC(CO)N(C(F)F)C1 + methane, C ⇌ CC1CC(C(F)F)CC(C=O)CN1C(F)F + methanol, CO: 5.1
- O=CC1CC(C(F)F)CC(CO)N(C(F)F)C1 + hydroxylamine, NO ⇌ OCC1CC(C(F)F)CC(C=NO)CN1C(F)F + water, O: -9.9
- COc1cc(N)nc(-c2ccccc2)c1 + chlorine, ClCl ⇌ COc1cc(N)nc(-c2ccccc2Cl)c1 + hydrogen chloride, Cl: -27.1
- COc1cc(N)nc(-c2ccccc2)c1 + nitric acid, O[N+](=O)[O-] ⇌ COc1cc(-c2ccccc2)nc(N)c1[N+](=O)[O-] + water, O: -25.9
- COc1cc(N)nc(-c2ccccc2)c1 + nitric acid, O[N+](=O)[O-] ⇌ COc1cc(N)nc(-c2ccc([N+](=O)[O-])cc2)c1 + water, O: -31.3
- COc1cc(N)nc(-c2ccccc2)c1 + chlorine, ClCl ⇌ Nc1cc(OCCl)cc(-c2ccccc2)n1 + hydrogen chloride, Cl: -29.5
- COc1cc(N)nc(-c2ccccc2)c1 + chlorine, ClCl ⇌ COc1cc(N)nc(-c2ccccc2)c1Cl + hydrogen chloride, Cl: -23.9